Calculated reaction enthalpies from bond strengths (gas phase, 298.15 K, bond dissociation enthalpies in kJ/mol, machine-learned potential, ±2 kJ/mol):

ON=CC1CCCC1S + O (water) → ON=CC1CCCC1O + S (hydrogen sulfide); broken C-S in ON=CC1CCCC1S 306, O-H in O (water) 496; formed C-O in ON=CC1CCCC1O 399, S-H in S (hydrogen sulfide) 380; ΔH 802 - 779 = 23 kJ/mol

C=CCC=NCC(N)=O + ClCl (chlorine) → Cl (hydrogen chloride) + C=CC(Cl)C=NCC(N)=O; broken H-C in C=CCC=NCC(N)=O 323, Cl-Cl in ClCl (chlorine) 242; formed H-Cl in Cl (hydrogen chloride) 431, C-Cl in C=CC(Cl)C=NCC(N)=O 252; ΔH 565 - 683 = -118 kJ/mol